Geometry (computed, isolated molecules, Å, at the energy minimum)

O=C[C@@H]1CS[C@H](O)C1, C5H8O2S:

Rotational constants (GHz): 2.223, 1.835, 1.396

16
C5H8O2S
O 0.647 2.130 -0.258
C 0.087 1.614 0.681
C -0.654 0.303 0.641
C 0.141 -0.741 1.432
S 1.405 -1.364 0.287
C 0.499 -0.858 -1.243
O 1.243 0.003 -2.046
C -0.834 -0.279 -0.754
H 0.112 2.102 1.671
H -1.615 0.473 1.136
H -0.515 -1.547 1.754
H 0.632 -0.323 2.311
H 0.344 -1.753 -1.839
H 1.262 0.864 -1.607
H -1.186 0.457 -1.475
H -1.569 -1.082 -0.693

C=C[C@@H](CC#N)N/C=C/c1ccc(Cl)cc1, C13H13ClN2:

Rotational constants (GHz): 1.561, 0.149, 0.140

29
C13H13ClN2
C 3.186 -0.292 -0.095
C 2.423 -1.332 -0.421
C 1.401 -1.305 -1.525
C 1.813 -2.224 -2.685
C 1.836 -3.625 -2.262
N 1.817 -4.715 -1.876
N 0.072 -1.687 -1.094
C -0.675 -0.857 -0.275
C -0.401 0.419 0.047
C -1.296 1.268 0.834
C -0.768 2.370 1.516
C -1.567 3.196 2.294
C -2.924 2.924 2.397
Cl -3.934 3.945 3.364
C -3.484 1.847 1.720
C -2.673 1.036 0.939
H 3.098 0.653 -0.617
H 3.915 -0.353 0.699
H 2.516 -2.271 0.115
H 1.339 -0.293 -1.930
H 2.803 -1.948 -3.043
H 1.100 -2.123 -3.502
H -0.032 -2.670 -0.892
H -1.583 -1.325 0.085
H 0.545 0.859 -0.238
H 0.292 2.575 1.444
H -1.146 4.041 2.820
H -4.545 1.662 1.794
H -3.127 0.225 0.386

C=C[C@@H](CC#N)N/C=C\c1ccc(Cl)cc1, C13H13ClN2:

Rotational constants (GHz): 0.810, 0.219, 0.190

29
C13H13ClN2
C 0.132 -3.883 -0.289
C 0.760 -2.712 -0.368
C 1.239 -1.946 0.833
C 2.758 -1.731 0.802
C 3.140 -0.853 -0.305
N 3.379 -0.140 -1.183
N 0.592 -0.647 0.976
C -0.754 -0.659 1.323
C -1.684 0.262 1.016
C -1.496 1.459 0.193
C -0.299 2.184 0.163
C -0.154 3.305 -0.647
C -1.219 3.717 -1.433
Cl -1.045 5.108 -2.451
C -2.429 3.035 -1.408
C -2.559 1.919 -0.596
H -0.215 -4.398 -1.173
H -0.052 -4.356 0.667
H 0.931 -2.244 -1.332
H 1.014 -2.523 1.732
H 3.079 -1.266 1.733
H 3.270 -2.685 0.689
H 0.797 -0.029 0.199
H -1.042 -1.510 1.928
H -2.685 0.073 1.378
H 0.520 1.903 0.809
H 0.774 3.857 -0.662
H -3.252 3.376 -2.019
H -3.500 1.385 -0.576

C=CC[C@@H]1CCC=C[C@H]1Oc1ccccc1, C15H18O:

Rotational constants (GHz): 0.874, 0.348, 0.289

34
C15H18O
C 2.971 -0.529 -0.549
C 2.409 0.195 -1.518
C 1.119 -0.168 -2.189
C -0.070 0.699 -1.756
C 0.136 2.188 -2.021
C -1.150 2.970 -1.777
C -1.826 2.541 -0.509
C -1.480 1.446 0.170
C -0.390 0.515 -0.281
O -0.797 -0.846 -0.110
C -0.664 -1.413 1.119
C -0.968 -2.775 1.185
C -0.854 -3.456 2.386
C -0.437 -2.792 3.539
C -0.142 -1.439 3.469
C -0.254 -0.739 2.268
H 3.897 -0.225 -0.082
H 2.513 -1.445 -0.199
H 2.896 1.110 -1.837
H 0.883 -1.211 -1.976
H 1.231 -0.071 -3.272
H -0.949 0.365 -2.316
H 0.920 2.566 -1.360
H 0.483 2.337 -3.045
H -1.841 2.826 -2.613
H -0.943 4.042 -1.740
H -2.642 3.154 -0.143
H -2.005 1.179 1.079
H 0.527 0.676 0.295
H -1.286 -3.275 0.282
H -1.088 -4.510 2.422
H -0.348 -3.324 4.475
H 0.177 -0.909 4.356
H -0.029 0.316 2.248

CC(C)CC(=O)/N=C/c1ccc([N+](=O)[O-])cc1, C12H14N2O3:

Rotational constants (GHz): 1.724, 0.138, 0.133

31
C12H14N2O3
C 0.167 4.149 0.736
C -1.243 3.726 0.343
C -1.823 4.678 -0.694
C -1.253 2.303 -0.198
C -0.945 1.246 0.827
O -0.958 1.419 2.023
N -0.709 -0.032 0.249
C 0.266 -0.690 0.739
C 0.605 -2.041 0.276
C -0.139 -2.664 -0.730
C 0.192 -3.940 -1.151
C 1.273 -4.576 -0.551
N 1.630 -5.930 -0.999
O 2.576 -6.476 -0.451
O 0.958 -6.425 -1.891
C 2.028 -3.987 0.448
C 1.684 -2.705 0.858
H 0.582 3.489 1.496
H 0.825 4.132 -0.136
H 0.170 5.163 1.135
H -1.870 3.746 1.236
H -2.846 4.408 -0.955
H -1.827 5.702 -0.322
H -1.227 4.660 -1.609
H -2.233 2.045 -0.610
H -0.549 2.192 -1.028
H 0.888 -0.269 1.533
H -0.971 -2.134 -1.169
H -0.362 -4.447 -1.924
H 2.856 -4.524 0.881
H 2.257 -2.218 1.636